**Conformers of CC(=O)O[C@H](CC(N)=O)C(=O)O, calculated (gas phase, atoms numbered as in the SMILES, hydrogens last, ±0.4 kJ/mol)**

| conformer | shape | ΔE (kJ/mol) |
| --- | --- | --- |
| 1 | C1-C2-O4-C5 -168°; C2-O4-C5-C6 -166°; O4-C5-C6-C7 157°; C5-C6-C7-N8 -156°; C6-C7-N8-H19 1°; hydrogen bond O12-H···O9 1.72 Å | 0.00 |
| 2 | C1-C2-O4-C5 166°; C2-O4-C5-C6 -151°; O4-C5-C6-C7 66°; C5-C6-C7-N8 -159°; C6-C7-N8-H19 -2°; hydrogen bond O12-H···O3 1.80 Å | 2.41 |
| 3 | C1-C2-O4-C5 -178°; C2-O4-C5-C6 -171°; O4-C5-C6-C7 68°; C5-C6-C7-N8 -143°; C6-C7-N8-H19 179° | 2.91 |
| 4 | C1-C2-O4-C5 164°; C2-O4-C5-C6 64°; O4-C5-C6-C7 147°; C5-C6-C7-N8 -145°; C6-C7-N8-H19 -176°; hydrogen bond O12-H···O9 1.69 Å | 4.40 |